# Isomers of C11H13N (calculated, isolated molecules, 298.15 K, machine-learned potential, ±0.01 eV)

isomer: relative enthalpy (eV)
C=C(C)/C=C\c1cccc(N)c1: 0.252
C=C(C)/C=C/c1cccc(N)c1: 0.000